# Reaction energies, calculated (isolated molecules, 298.15 K, ±2 kJ/mol)

reaction: type | reaction enthalpy (kJ/mol)
N#Cc1cc(F)n[nH]1 + water (O) → NC(=O)c1cc(F)n[nH]1: addition of water to the C≡N bond | -97
N#Cc1cc(F)n[nH]1 + methane (C) → hydrogen cyanide (C#N) + Cc1cc(F)n[nH]1: exchange of groups with methane | 15
N#Cc1cc(F)n[nH]1 + nitric acid (O[N+](=O)[O-]) → N#Cc1[nH]nc(F)c1[N+](=O)[O-] + water (O): nitration of the aromatic ring with nitric acid | -78
N#Cc1cc(F)n[nH]1 + chlorine (ClCl) → N#Cc1[nH]nc(F)c1Cl + hydrogen chloride (Cl): chlorination of the aromatic ring | -95